**Electron affinities of radicals (calculated, gas phase, 298.15 K, machine-learned potential, ±1.9 kJ/mol)**

radical: anion, electron affinity (kJ/mol)
- [CH2]S(=O)C1CCCC1: [CH2-]S(=O)C1CCCC1, 165
- CS(=O)[C]1CCCC1: CS(=O)[C-]1CCCC1, 127